Calculated electron affinities of radicals (gas phase, 298.15 K, from a machine-learned potential, ±0.6 kcal/mol)

| radical | anion | electron affinity (kcal/mol) |
| --- | --- | --- |
| CC(=O)C1CC(C(C)C)C[CH]C1=O | CC(=O)C1CC(C(C)C)C[CH-]C1=O | 46.1 |
| [CH2]C(=O)C1CC(C(C)C)CCC1=O | [CH2-]C(=O)C1CC(C(C)C)CCC1=O | 52.8 |
| CC(=O)[C]1CC(C(C)C)CCC1=O | CC(=O)[C-]1CC(C(C)C)CCC1=O | 60.8 |